## Electron affinities of radicals (calculated, gas phase, 298.15 K, ±0.6 kcal/mol)

{"radical": "COC(=O)[CH]P", "anion": "COC(=O)[CH-]P", "electron_affinity_kcal_per_mol": 47.2}
{"radical": "N#C[CH]NS(=O)(=O)c1cccc(O)c1", "anion": "N#C[CH-]NS(=O)(=O)c1cccc(O)c1", "electron_affinity_kcal_per_mol": 55.6}
{"radical": "N#CCNS(=O)(=O)c1cccc([O])c1", "anion": "N#CCNS(=O)(=O)c1cccc([O-])c1", "electron_affinity_kcal_per_mol": 74.3}
{"radical": "N#CC[N]S(=O)(=O)c1cccc(O)c1", "anion": "N#CC[N-]S(=O)(=O)c1cccc(O)c1", "electron_affinity_kcal_per_mol": 87.3}